# Enthalpies of isomers (calculated, gas phase, 298.15 K, machine-learned potential, ±1.3 kJ/mol)

## C12H15N5OS

isomer	enthalpy above the lowest of these (kJ/mol)
N[C@@H]1SCOC[C@]1(N)/N=C/c1cccc2nc[nH]c12	0
N[C@@H]1SCOC[C@@]1(N)/N=C/c1cccc2nc[nH]c12	16
N[C@@H]1SCOC[C@]1(N)/N=C\c1cccc2nc[nH]c12	40
N[C@@H]1SCOC[C@@]1(N)/N=C\c1cccc2nc[nH]c12	40

## C15H21F3O4

isomer	enthalpy above the lowest of these (kJ/mol)
C[C@@]1(C(F)(F)F)CC[C@]1(C[C@@H]1CCCC[C@H]1C(=O)O)C(=O)O	0
C[C@@]1(C(F)(F)F)CC[C@@]1(C[C@H]1CCCC[C@@H]1C(=O)O)C(=O)O	2
C[C@@]1(C(F)(F)F)CC[C@@]1(C[C@@H]1CCCC[C@@H]1C(=O)O)C(=O)O	6